Torsional profiles, computed (isolated molecules, the rest relaxed at each angle, atoms numbered as in the SMILES, hydrogens last, ±0.4 kJ/mol):

CCCN=C=N:

C2-C3-N4-C5 angle (degrees)  torsional energy (kJ/mol)
0                            2.1
30                           2.0
60                           2.8
90                           0.4
120                          0.1
150                          1.4
180                          2.2
210                          1.4
240                          0.1
270                          0.4
300                          2.8
330                          2.0

C=C=Cc1cccs1:

C2-C3-C4-C5 angle (degrees)  torsional energy (kJ/mol)
0                            3.5
30                           6.0
60                           12.5
90                           17.5
120                          13.0
150                          4.0
180                          0.0
210                          4.0
240                          13.0
270                          17.5
300                          12.5
330                          6.0

C=C/C=C/N:

C1-C2-C3-C4 angle (degrees)  torsional energy (kJ/mol)
0                            15.1
30                           12.1
60                           17.5
90                           27.9
120                          24.4
150                          7.4
180                          0.0
210                          7.4
240                          24.4
270                          27.9
300                          17.5
330                          12.1